# Bond strengths, calculated (isolated molecules, 298.15 K, ±0.5 kcal/mol)

## O=S(=O)(O)CC(F)(F)F

bond	radicals formed	bond dissociation enthalpy (kcal/mol)
O-S	O=[S](=O)CC(F)(F)F + hydroxyl radical, [OH]	91.2
C-S	O=[S](=O)O + [CH2]C(F)(F)F	74.1
C-C	[CH2]S(=O)(=O)O + F[C](F)F	96.6
C-F	O=S(=O)(O)C[C](F)F + fluorine atom, [F]	124.8
O-H	[O]S(=O)(=O)CC(F)(F)F + hydrogen atom, [H]	110.1
C-H	O=S(=O)(O)[CH]C(F)(F)F + hydrogen atom, [H]	104.8

## O=S(=O)(O)CC1CC1

bond	radicals formed	bond dissociation enthalpy (kcal/mol)
O-S	O=[S](=O)CC1CC1 + hydroxyl radical, [OH]	90.0
C-S	O=[S](=O)O + [CH2]C1CC1	76.9
C-C	[CH2]S(=O)(=O)O + [CH]1CC1	102.7
O-H	[O]S(=O)(=O)CC1CC1 + hydrogen atom, [H]	108.3
C-H	O=S(=O)(O)[CH]C1CC1 + hydrogen atom, [H]	98.2
C-H	O=S(=O)(O)C[C]1CC1 + hydrogen atom, [H]	107.8
C-H	O=S(=O)(O)CC1[CH]C1 + hydrogen atom, [H]	109.3